**Calculated vibrations (gas phase, harmonic)**

CS(=O)(=O)[C@H](O)Cc1nccnc1SCc1ccccc1, C14H16N2O3S2:

Harmonic vibrations (cm^-1): 3, 29, 43, 53, 63, 75, 100, 117, 138, 164, 183, 197, 231, 253, 273, 280, 303, 336, 362, 399, 409, 412, 437, 452, 459, 469, 482, 498, 530, 564, 567, 626, 627, 664, 706, 712, 716, 775, 790, 807, 820, 861, 865, 882, 887, 936, 962, 974, 981, 986, 991, 1010, 1018, 1044, 1048, 1087, 1100, 1112, 1116, 1143, 1165, 1171, 1182, 1202, 1207, 1226, 1239, 1271, 1274, 1284, 1330, 1333, 1349, 1353, 1363, 1369, 1411, 1420, 1459, 1466, 1473, 1481, 1488, 1493, 1532, 1573, 1599, 1632, 1652, 3019, 3054, 3065, 3075, 3125, 3134, 3165, 3169, 3170, 3184, 3184, 3191, 3199, 3202, 3208, 3772
Zero-point energy: 753.9 kJ/mol
Entropy at 298.15 K (vibrations below 60 cm^-1 counted as 60): 606.4 J/(mol K)
Rotational constants (GHz): 0.346, 0.244, 0.184

CS(=O)(=O)[C@H](O)N1CCOC1, C5H11NO4S:

Harmonic vibrations (cm^-1): 48, 65, 84, 133, 161, 180, 210, 268, 312, 337, 396, 410, 443, 472, 525, 553, 691, 729, 754, 837, 878, 905, 944, 962, 975, 979, 1032, 1074, 1091, 1129, 1155, 1179, 1203, 1242, 1255, 1282, 1321, 1344, 1352, 1355, 1364, 1366, 1401, 1429, 1450, 1464, 1519, 1529, 1544, 2956, 3031, 3048, 3069, 3084, 3104, 3162, 3175, 3189, 3193, 3770
Zero-point energy: 467.2 kJ/mol
Entropy at 298.15 K (vibrations below 60 cm^-1 counted as 60): 441.3 J/(mol K)
Rotational constants (GHz): 1.919, 0.691, 0.618